## Electron affinities of radicals, computed (isolated molecules, 298.15 K, ±0.03 eV)

radical	anion	electron affinity (eV)
CN(CC1CC[N]C1)C(=O)O	CN(CC1CC[N-]C1)C(=O)O	0.924
CN([CH]C(N)=O)C1CCCOCO1	CN([CH-]C(N)=O)C1CCCOCO1	1.364
CN([CH]S(N)(=O)=O)CCOc1nnsn1	CN([CH-]S(N)(=O)=O)CCOc1nnsn1	1.741
CN([CH]C(N)=O)Cc1cc(Oc2ccc3ncsc3c2)ncc1F	CN([CH-]C(N)=O)Cc1cc(Oc2ccc3ncsc3c2)ncc1F	1.952
CN(CC=N[O])C(=O)c1ncsn1	CN(CC=N[O-])C(=O)c1ncsn1	2.059
CN(CC[O])c1nnsn1	CN(CC[O-])c1nnsn1	2.373
CN(CC=NOB(O)O)C([NH])c1nnno1	CN(CC=NOB(O)O)C([NH-])c1nnno1	2.409
CN(CC(F)(F)F)c1nncnc1N[O]	CN(CC(F)(F)F)c1nncnc1N[O-]	2.447
CN(CC(F)(F)F)c1nncnc1[N]O	CN(CC(F)(F)F)c1nncnc1[N-]O	2.829
CN(CC([NH])=O)C1CCCOCO1	CN(CC([NH-])=O)C1CCCOCO1	3.001
CN(CC([NH])=O)Cc1cc(Oc2ccc3ncsc3c2)ncc1F	CN(CC([NH-])=O)Cc1cc(Oc2ccc3ncsc3c2)ncc1F	3.362
CN(CC=NOB([O])O)C(N)c1nnno1	CN(CC=NOB([O-])O)C(N)c1nnno1	3.444
CN(CC1CCNC1)C([O])=O	CN(CC1CCNC1)C(=O)[O-]	3.530
CN(CCOc1nnsn1)CS([NH])(=O)=O	CN(CCOc1nnsn1)CS([NH-])(=O)=O	3.577